Computed positions (bohr), relaxed molecules. Atoms in no particular order

{"atoms": ["C", "H", "H", "C", "C", "H", "H", "H", "H", "C", "H", "N", "H", "C", "H", "C", "O", "H", "H", "C"],
 "positions": [[2.489, 1.542, -2.667], [-2.867, -0.357, 5.028], [-0.613, -1.052, -3.518], [0.254, -2.235, 1.925], [-0.041, 0.346, -2.135], [1.464, -4.61, -1.145], [2.756, -5.377, 1.87], [-0.466, 3.318, -5.073], [3.604, 2.093, -1.049], [0.101, 3.001, -3.14], [-3.528, 2.811, 0.501], [-3.608, 1.037, 3.953], [3.857, -2.713, 0.133], [-0.851, -0.149, 0.514], [3.554, 0.876, -4.274], [-2.691, 1.3, 1.599], [-0.35, -2.723, 4.127], [-4.947, 2.201, 4.598], [-0.324, 4.531, -1.859], [2.208, -3.848, 0.617]]}

Bonds of each atom but hydrogen, with their lengths:
C1: C5 2.849, H9 2.041, C10 2.838, H15 2.040
C4: C14 2.750, O17 2.335, C20 2.851
C5: C1 2.849, H3 2.048, C10 2.842, C14 2.814
C10: C1 2.838, C5 2.842, H8 2.039, H19 2.040
N12: H2 1.910, C16 2.540, H18 1.888
C14: C4 2.750, C5 2.814, C16 2.581
C16: H11 2.047, N12 2.540, C14 2.581
O17: C4 2.335
C20: C4 2.851, H6 2.059, H7 2.051, H13 2.060

Double bonds: C4=O17, C14=C16

C14=C16 Z: C4 and N12 on the same side

SMILES: CC(=O)/C(=C\N)C1CC1

Atoms in the order of the SMILES: C20, C4, O17, C14, C16, N12, C5, C1, C10


{"atoms": ["C", "O", "C", "H", "H", "H", "C", "S", "H", "H", "H", "O", "H", "H", "H", "H", "C", "C", "C", "C", "H", "C", "H", "H", "N", "H", "H"],
 "positions": [[-2.906, 0.604, 2.362], [-4.483, -3.304, -2.554], [0.391, 3.503, 0.617], [-0.429, 5.18, 1.488], [-4.614, 4.451, -0.469], [2.959, -2.617, -2.354], [-3.727, 2.979, -1.606], [3.01, -2.413, 2.127], [-0.255, 0.281, -3.615], [-3.635, 2.177, 3.477], [-1.56, -0.422, 3.532], [3.759, -5.099, 2.451], [-2.909, 3.864, -3.277], [-0.238, -6.263, -0.866], [1.427, 4.105, -1.064], [7.019, -0.554, 2.728], [5.799, -0.776, 1.089], [1.453, -2.4, -0.956], [-2.346, -2.868, -1.926], [-0.666, -0.491, -1.747], [6.72, -1.956, -0.32], [-1.695, 1.626, -0.052], [-4.483, -0.645, 1.924], [1.725, 2.703, 1.968], [-0.431, -4.378, -1.052], [5.304, 1.063, 0.316], [-5.18, 1.653, -2.217]]}

Bonds of each atom but hydrogen, with their lengths:
C1: H10 2.061, H11 2.057, C22 2.888, H23 2.059
O2: C19 2.270
C3: H4 2.060, H15 2.064, C22 2.885, H24 2.060
C7: H5 2.061, H13 2.060, C22 2.894, H27 2.060
S8: O12 2.807, C17 3.396, C18 3.454
O12: S8 2.807
C17: S8 3.396, H16 2.055, H21 2.056, H26 2.055
C18: H6 2.066, S8 3.454, C20 2.960, N25 2.733
C19: O2 2.270, C20 2.916, N25 2.591
C20: H9 2.063, C18 2.960, C19 2.916, C22 2.901
C22: C1 2.888, C3 2.885, C7 2.894, C20 2.901
N25: H14 1.904, C18 2.733, C19 2.591

Double bonds: O2=C19, S8=O12

SMILES: C[S@](=O)[C@H]1NC(=O)[C@H]1C(C)(C)C

Atoms in the order of the SMILES: C17, S8, O12, C18, N25, C19, O2, C20, C22, C7, C1, C3


{"atoms": ["H", "C", "H", "H", "C", "H", "H", "C", "H", "N", "C", "H", "H", "O", "H", "C", "H", "N", "H", "H", "H", "H", "C"],
 "positions": [[0.773, 4.252, 2.318], [-0.291, 1.706, -3.17], [5.02, -3.854, 1.371], [1.62, -4.092, 4.379], [-2.0, 2.347, -5.363], [3.262, -2.183, -0.545], [-3.185, 3.99, -5.013], [-0.73, 0.556, 3.126], [2.423, 1.762, 0.839], [-0.847, 2.867, -0.959], [0.56, 2.44, 1.361], [0.852, -5.643, 1.542], [-0.835, 2.678, -7.021], [1.45, 0.204, -3.403], [-3.202, 0.724, -5.749], [1.29, -3.79, 2.363], [-2.594, 1.304, 3.61], [3.555, -2.632, 1.296], [-2.34, 4.033, -0.922], [0.356, 0.478, 4.881], [-2.606, -3.047, 2.975], [-1.511, -1.991, 0.042], [-1.022, -2.106, 2.045]]}

Bonds of each atom but hydrogen, with their lengths:
C2: C5 2.853, N10 2.558, O14 2.311
C5: C2 2.853, H7 2.056, H13 2.053, H15 2.056
C8: C11 2.886, H17 2.066, H20 2.065, C23 2.888
N10: C2 2.558, C11 2.747, H19 1.895
C11: H1 2.060, C8 2.886, H9 2.050, N10 2.747
O14: C2 2.311
C16: H4 2.065, H12 2.074, N18 2.759, C23 2.878
N18: H3 1.909, H6 1.917, C16 2.759
C23: C8 2.888, C16 2.878, H21 2.064, H22 2.065

Double bond: C2=O14

SMILES: CC(=O)NCCCCN

Atoms in the order of the SMILES: C5, C2, O14, N10, C11, C8, C23, C16, N18


{"atoms": ["C", "H", "H", "C", "H", "S", "C", "C", "C", "H", "H", "C", "N", "O", "H", "C", "C", "H", "H", "O", "O", "H", "C"],
 "positions": [[-1.204, 0.939, 0.096], [-0.122, 0.497, -8.777], [-0.659, 3.357, -4.729], [-0.408, -2.742, -6.326], [-4.239, -2.364, 4.477], [-0.819, -3.249, -3.154], [-0.908, -0.054, -2.533], [-0.355, -0.227, -6.886], [4.044, 1.955, 4.56], [3.719, 0.698, 6.157], [4.641, 3.801, 5.228], [-0.643, 1.317, -4.704], [-2.956, -1.485, 3.377], [-5.773, 0.383, 0.653], [-0.243, -4.322, -7.595], [0.901, 0.168, 1.933], [-0.393, -1.573, 3.856], [-1.294, 2.994, 0.013], [5.515, 1.15, 3.354], [1.796, 2.359, 3.144], [0.601, -2.749, 5.534], [2.441, -0.843, 0.997], [-3.642, -0.014, 1.322]]}

Bonds of each atom but hydrogen, with their lengths:
C1: C7 2.826, C16 2.898, H18 2.059, C23 2.891
C4: S6 3.238, C8 2.577, H15 2.033
S6: C4 3.238, C7 3.256
C7: C1 2.826, S6 3.256, C12 2.581
C8: H2 2.038, C4 2.577, C12 2.688
C9: H10 2.058, H11 2.052, H19 2.066, O20 2.687
C12: H3 2.040, C7 2.581, C8 2.688
N13: H5 1.905, C17 2.609, C23 2.619
O14: C23 2.269
C16: C1 2.898, C17 2.899, O20 2.659, H22 2.066
C17: N13 2.609, C16 2.899, O21 2.277
O20: C9 2.687, C16 2.659
O21: C17 2.277
C23: C1 2.891, N13 2.619, O14 2.269

Double bonds: O14=C23, C17=O21
Aromatic bonds: C4:S6, C4:C8, S6:C7, C7:C12, C8:C12

SMILES: CO[C@H]1C(=O)NC(=O)[C@@H]1c1cccs1

Atoms in the order of the SMILES: C9, O20, C16, C17, O21, N13, C23, O14, C1, C7, C12, C8, C4, S6